# Calculated conformers (isolated molecules, atoms numbered as in the SMILES, hydrogens last, from a machine-learned potential, ±0.4 kJ/mol)

## C=C[C@@H](C#N)C[C@H](C=C)C(=O)OC

conformer: shape | energy above the lowest (kJ/mol)
- 1: C1-C2-C3-C4 -3°; C2-C3-C6-C7 178°; C3-C6-C7-C8 -58°; C6-C7-C8-C9 117°; C6-C7-C10-O11 50° | 0.00
- 2: C1-C2-C3-C4 -3°; C2-C3-C6-C7 -64°; C3-C6-C7-C8 -167°; C6-C7-C8-C9 120°; C6-C7-C10-O11 43° | 0.35
- 3: C1-C2-C3-C4 124°; C2-C3-C6-C7 -179°; C3-C6-C7-C8 -61°; C6-C7-C8-C9 109°; C6-C7-C10-O11 86° | 3.45
- 4: C1-C2-C3-C4 133°; C2-C3-C6-C7 67°; C3-C6-C7-C8 -180°; C6-C7-C8-C9 120°; C6-C7-C10-O11 -117° | 5.68
- 5: C1-C2-C3-C4 -127°; C2-C3-C6-C7 -180°; C3-C6-C7-C8 -60°; C6-C7-C8-C9 110°; C6-C7-C10-O11 83° | 6.08

## O=C(N[C@@H]1CSCS1)c1ccnnc1C(F)(F)/C=N\O

- 1: O1-C2-N3-C4 9°; C2-N3-C4-C5 -83°; O1-C2-C9-C10 54°; N13-C14-C15-F16 -179°; C14-C15-C18-N19 60°; hydrogen bond N3-H···O20 2.04 Å | 0.00
- 2: O1-C2-N3-C4 -8°; C2-N3-C4-C5 -81°; O1-C2-C9-C10 -125°; N13-C14-C15-F16 -16°; C14-C15-C18-N19 -62° | 10.41